Conformers, computed (gas phase, atoms numbered as in the SMILES, hydrogens last, from a machine-learned potential, ±0.4 kJ/mol)

CS/C=C\[C@@H](C=O)c1ccc(Cl)cc1

conformer	shape	energy above the lowest (kJ/mol)
1	C1-S2-C3-C4 -156°; C3-C4-C5-C6 155°; C4-C5-C6-O7 8°; C4-C5-C8-C9 -64°	0.00
2	C1-S2-C3-C4 -154°; C3-C4-C5-C6 152°; C4-C5-C6-O7 9°; C4-C5-C8-C9 112°	0.00
3	C1-S2-C3-C4 -157°; C3-C4-C5-C6 159°; C4-C5-C6-O7 7°; C4-C5-C8-C9 119°	0.03

CS/C=C/[C@@H]([SiH3])C=O

conformer	shape	energy above the lowest (kJ/mol)
1	C1-S2-C3-C4 1°; C3-C4-C5-Si6 91°; C4-C5-C7-O8 -19°	0.00
2	C1-S2-C3-C4 -144°; C3-C4-C5-Si6 91°; C4-C5-C7-O8 -19°	7.77
3	C1-S2-C3-C4 -146°; C3-C4-C5-Si6 -85°; C4-C5-C7-O8 -27°	10.62
4	C1-S2-C3-C4 -144°; C3-C4-C5-Si6 -90°; C4-C5-C7-O8 -129°	12.57
5	C1-S2-C3-C4 144°; C3-C4-C5-Si6 119°; C4-C5-C7-O8 -117°	14.42